## Conformers, calculated (isolated molecules, atoms numbered as in the SMILES, hydrogens last, ±0.4 kJ/mol)

### C#CCC/C(O)=C\c1ccc(Cl)cc1

| conformer | shape | relative energy (kJ/mol) |
| --- | --- | --- |
| 1 | C2-C3-C4-C5 -180°; C3-C4-C5-O6 71°; C4-C5-O6-H20 -178°; C5-C7-C8-C9 -142° | 0.0 |
| 2 | C2-C3-C4-C5 71°; C3-C4-C5-O6 -57°; C4-C5-O6-H20 10°; C5-C7-C8-C9 46° | 1.9 |
| 3 | C2-C3-C4-C5 63°; C3-C4-C5-O6 56°; C4-C5-O6-H20 -178°; C5-C7-C8-C9 133° | 2.1 |
| 4 | C2-C3-C4-C5 58°; C3-C4-C5-O6 -116°; C4-C5-O6-H20 178°; C5-C7-C8-C9 -130° | 9.6 |

### C#CCC/C(O)=C\c1cccs1

| conformer | shape | relative energy (kJ/mol) |
| --- | --- | --- |
| 1 | C2-C3-C4-C5 64°; C3-C4-C5-O6 61°; C4-C5-O6-H18 -178°; C5-C7-C8-C9 46° | 0.0 |
| 2 | C2-C3-C4-C5 180°; C3-C4-C5-O6 74°; C4-C5-O6-H18 -177°; C5-C7-C8-C9 37° | 1.5 |
| 3 | C2-C3-C4-C5 -67°; C3-C4-C5-O6 71°; C4-C5-O6-H18 -21°; C5-C7-C8-C9 46° | 2.2 |

### C#CCC/C(O)=C/c1ccncc1

| conformer | shape | relative energy (kJ/mol) |
| --- | --- | --- |
| 1 | C2-C3-C4-C5 -69°; C3-C4-C5-O6 62°; C4-C5-O6-H19 -12°; C5-C7-C8-C9 2° | 0.0 |
| 2 | C2-C3-C4-C5 62°; C3-C4-C5-O6 61°; C4-C5-O6-H19 175°; C5-C7-C8-C9 141° | 3.0 |
| 3 | C2-C3-C4-C5 -180°; C3-C4-C5-O6 62°; C4-C5-O6-H19 173°; C5-C7-C8-C9 141° | 3.5 |
| 4 | C2-C3-C4-C5 -71°; C3-C4-C5-O6 -179°; C4-C5-O6-H19 -172°; C5-C7-C8-C9 39° | 6.2 |

### C=C(C)/C=C(/O)CC(=O)OC

| conformer | shape | relative energy (kJ/mol) |
| --- | --- | --- |
| 1 | C1-C2-C4-C5 46°; C4-C5-O6-H18 -156°; C4-C5-C7-C8 136°; C5-C7-C8-O9 37°; C7-C8-O10-C11 -178°; hydrogen bond O6-H···O9 1.85 Å | 0.0 |
| 2 | C1-C2-C4-C5 -46°; C4-C5-O6-H18 158°; C4-C5-C7-C8 -135°; C5-C7-C8-O9 -42°; C7-C8-O10-C11 178°; hydrogen bond O6-H···O9 1.86 Å | 0.1 |
| 3 | C1-C2-C4-C5 -50°; C4-C5-O6-H18 -154°; C4-C5-C7-C8 127°; C5-C7-C8-O9 45°; C7-C8-O10-C11 -179°; hydrogen bond O6-H···O9 1.94 Å | 0.9 |
| 4 | C1-C2-C4-C5 178°; C4-C5-O6-H18 -155°; C4-C5-C7-C8 129°; C5-C7-C8-O9 47°; C7-C8-O10-C11 -179°; hydrogen bond O6-H···O9 1.91 Å | 2.9 |
| 5 | C1-C2-C4-C5 46°; C4-C5-O6-H18 159°; C4-C5-C7-C8 -112°; C5-C7-C8-O9 111°; C7-C8-O10-C11 177° | 6.1 |

### C=C(C)/C=C(/O)CCC(=O)O

| conformer | shape | relative energy (kJ/mol) |
| --- | --- | --- |
| 1 | C1-C2-C4-C5 -179°; C4-C5-O6-H18 -166°; C4-C5-C7-C8 100°; C5-C7-C8-C9 75°; C7-C8-C9-O10 -2°; hydrogen bond O6-H···O10 1.89 Å | 0.0 |
| 2 | C1-C2-C4-C5 177°; C4-C5-O6-H18 0°; C4-C5-C7-C8 -119°; C5-C7-C8-C9 74°; C7-C8-C9-O10 28° | 4.1 |
| 3 | C1-C2-C4-C5 180°; C4-C5-O6-H18 2°; C4-C5-C7-C8 -105°; C5-C7-C8-C9 -179°; C7-C8-C9-O10 -3° | 5.3 |
| 4 | C1-C2-C4-C5 46°; C4-C5-O6-H18 4°; C4-C5-C7-C8 127°; C5-C7-C8-C9 179°; C7-C8-C9-O10 -5° | 6.0 |
| 5 | C1-C2-C4-C5 -179°; C4-C5-O6-H18 -2°; C4-C5-C7-C8 103°; C5-C7-C8-C9 -180°; C7-C8-C9-O10 -106° | 9.6 |

### C=C(C)/C=C(/O)CNC(C)=O

| conformer | shape | relative energy (kJ/mol) |
| --- | --- | --- |
| 1 | C1-C2-C4-C5 48°; C4-C5-O6-H18 171°; C4-C5-C7-N8 -112°; C5-C7-N8-C9 -75°; C7-N8-C9-C10 -177°; hydrogen bond O6-H···O11 1.82 Å | 0.0 |
| 2 | C1-C2-C4-C5 49°; C4-C5-O6-H18 180°; C4-C5-C7-N8 120°; C5-C7-N8-C9 79°; C7-N8-C9-C10 175°; hydrogen bond O6-H···O11 1.81 Å | 1.9 |
| 3 | C1-C2-C4-C5 179°; C4-C5-O6-H18 -175°; C4-C5-C7-N8 113°; C5-C7-N8-C9 78°; C7-N8-C9-C10 179°; hydrogen bond O6-H···O11 1.84 Å | 4.6 |
| 4 | C1-C2-C4-C5 178°; C4-C5-O6-H18 2°; C4-C5-C7-N8 -118°; C5-C7-N8-C9 104°; C7-N8-C9-C10 -173° | 13.7 |